**Conformers (calculated, gas phase, atoms numbered as in the SMILES, hydrogens last, from a machine-learned potential, ±0.4 kJ/mol)**

C=CCCO[P@](=O)(O)OC:

conformer: shape | energy above the lowest (kJ/mol)
1: C1-C2-C3-C4 125°; C2-C3-C4-O5 -65°; C3-C4-O5-P6 94°; C4-O5-P6-O7 12°; O5-P6-O8-H18 64° | 0.0
2: C1-C2-C3-C4 6°; C2-C3-C4-O5 70°; C3-C4-O5-P6 -147°; C4-O5-P6-O7 39°; O5-P6-O8-H18 148° | 1.5
3: C1-C2-C3-C4 -121°; C2-C3-C4-O5 -64°; C3-C4-O5-P6 179°; C4-O5-P6-O7 44°; O5-P6-O8-H18 149° | 3.8
4: C1-C2-C3-C4 116°; C2-C3-C4-O5 177°; C3-C4-O5-P6 175°; C4-O5-P6-O7 -50°; O5-P6-O8-H18 106° | 4.1
5: C1-C2-C3-C4 -116°; C2-C3-C4-O5 -175°; C3-C4-O5-P6 -168°; C4-O5-P6-O7 -180°; O5-P6-O8-H18 108° | 6.4

COCO[P@](=O)(O)OC:

1: C1-O2-C3-O4 67°; O2-C3-O4-P5 71°; C3-O4-P5-O6 37°; O4-P5-O7-H15 104°; O4-P5-O8-C9 -179° | 0.0
2: C1-O2-C3-O4 -70°; O2-C3-O4-P5 -67°; C3-O4-P5-O6 -178°; O4-P5-O7-H15 -35°; O4-P5-O8-C9 -173°; hydrogen bond O7-H···O2 1.99 Å | 1.6
3: C1-O2-C3-O4 -73°; O2-C3-O4-P5 120°; C3-O4-P5-O6 -44°; O4-P5-O7-H15 104°; O4-P5-O8-C9 -175° | 2.9
4: C1-O2-C3-O4 -69°; O2-C3-O4-P5 -180°; C3-O4-P5-O6 40°; O4-P5-O7-H15 150°; O4-P5-O8-C9 -75° | 5.3
5: C1-O2-C3-O4 -68°; O2-C3-O4-P5 -160°; C3-O4-P5-O6 -179°; O4-P5-O7-H15 105°; O4-P5-O8-C9 -177° | 7.4

COP(=O)(O)OC:

1: C1-O2-P3-O4 -45°; O2-P3-O5-H11 -150°; O2-P3-O6-C7 79° | 0.0
2: C1-O2-P3-O4 52°; O2-P3-O5-H11 147°; O2-P3-O6-C7 52° | 2.4
3: C1-O2-P3-O4 48°; O2-P3-O5-H11 129°; O2-P3-O6-C7 -176° | 3.2
4: C1-O2-P3-O4 52°; O2-P3-O5-H11 47°; O2-P3-O6-C7 166° | 4.8
5: C1-O2-P3-O4 178°; O2-P3-O5-H11 150°; O2-P3-O6-C7 -81° | 5.2

CO[P@](=O)(O)OCC(C)=O:

1: C1-O2-P3-O4 -39°; O2-P3-O5-H14 -156°; O2-P3-O6-C7 -151°; P3-O6-C7-C8 -69°; O6-C7-C8-C9 179°; hydrogen bond O5-H···O10 1.94 Å | 0.0
2: C1-O2-P3-O4 179°; O2-P3-O5-H14 -159°; O2-P3-O6-C7 -147°; P3-O6-C7-C8 -72°; O6-C7-C8-C9 -176°; hydrogen bond O5-H···O10 1.94 Å | 1.6
3: C1-O2-P3-O4 56°; O2-P3-O5-H14 -165°; O2-P3-O6-C7 -147°; P3-O6-C7-C8 -71°; O6-C7-C8-C9 -170°; hydrogen bond O5-H···O10 2.02 Å | 3.5
4: C1-O2-P3-O4 56°; O2-P3-O5-H14 -166°; O2-P3-O6-C7 -146°; P3-O6-C7-C8 -69°; O6-C7-C8-C9 -175°; hydrogen bond O5-H···O10 2.04 Å | 3.5
5: C1-O2-P3-O4 47°; O2-P3-O5-H14 -67°; O2-P3-O6-C7 17°; P3-O6-C7-C8 71°; O6-C7-C8-C9 173°; hydrogen bond O5-H···O10 1.86 Å | 10.5